**Calculated enthalpies of isomers (isolated molecules, 298.15 K)**

**C9H14O3 (±0.2 kcal/mol)**

isomer,enthalpy above the lowest of these (kcal/mol)
CC(=O)O[C@@H](C=O)/C=C/C(C)C,0.0
CC(=O)O[C@@H](C=O)/C=C\C(C)C,1.2

**C13H11FO (±0.7 kcal/mol)**

isomer,enthalpy above the lowest of these (kcal/mol)
FCc1ccc(Oc2ccccc2)cc1,0.0
FCc1cccc(/C=C/c2ccco2)c1,12.9
FC/C=C/c1cccc(-c2ccco2)c1,14.0

**C9H10N2O3 (±0.2 kcal/mol)**

isomer,enthalpy above the lowest of these (kcal/mol)
N[C@@H](O)/C=C/c1ccc([N+](=O)[O-])cc1,0.0
N[C@@H](O)/C=C\c1ccc([N+](=O)[O-])cc1,1.5

**C11H21N3O (±0.2 kcal/mol)**

isomer,enthalpy above the lowest of these (kcal/mol)
CC(=O)N[C@@H]1CNC[C@@H]2CC[C@H](N)[C@H]2C1,0.0
CC(=O)N[C@@H]1CNC[C@@H]2CC[C@@H](N)[C@H]2C1,0.2
CC(=O)N[C@@H]1CNC[C@@H]2CC[C@@H](N)[C@@H]2C1,2.1
CC(=O)N[C@@H]1CNC[C@@H]2CC[C@H](N)[C@@H]2C1,3.8

**C4H9FOSi (±0.3 kcal/mol)**

isomer,enthalpy above the lowest of these (kcal/mol)
F[SiH2]OCC1CC1,0.0
C=C(C)[SiH2]OCF,34.5
C=CC[SiH2]OCF,34.9
C=C[SiH2]OCCF,42.7
F[C@@H](C[SiH3])[C@H]1CO1,78.5

**C6H11NO2 (±0.4 kcal/mol)**

isomer,enthalpy above the lowest of these (kcal/mol)
CCOC(=O)/C=C/CN,0.0
CN(C)C/C=C/C(=O)O,3.3
COCC/C=C\C(N)=O,4.2
COC(=O)/C=C/N(C)C,4.2
COC/C=C\NC(C)=O,5.0
C=CC(=O)OCN(C)C,9.7
OC/C=C/C=N/CCO,24.8
CC(C)/C=C/C[N+](=O)[O-],62.6

**C5H8O2 (±0.3 kcal/mol)**

isomer,enthalpy above the lowest of these (kcal/mol)
CCC(=O)C(C)=O,0.0
C[C@@H](O)/C=C/C=O,15.8
COCC#CCO,57.9
C=C(C)[C@@H]1COO1,92.9

**C13H21FN6O2S2 (±0.3 kcal/mol)**

isomer,enthalpy above the lowest of these (kcal/mol)
CN(C)[C@@]1(/C=N/c2nnsc2NS(=O)(=O)C2CCC2)CC[C@H](F)N1,0.0
CN(C)[C@@]1(/C=N/c2nnsc2NS(=O)(=O)C2CCC2)CC[C@@H](F)N1,2.7
CN(C)[C@@]1(/C=N\c2nnsc2NS(=O)(=O)C2CCC2)CC[C@H](F)N1,5.6
CN(C)[C@@]1(/C=N\c2nnsc2NS(=O)(=O)C2CCC2)CC[C@@H](F)N1,6.3